Tautomeric equilibria (computed, isolated molecules, 298.15 K, from a machine-learned potential, ±0.4 kcal/mol)

| tautomer A | tautomer B | ΔH (A to B) (kcal/mol) | ΔG (A to B) (kcal/mol) |
| --- | --- | --- | --- |
| C=C(C)C1COC(=O)C1 | C=C(C)C1C=C(O)OC1 | 23.4 | 22.8 |